Computed positions (Å) and forces (eV/Å, ±0.009), one bond to hydrogen stretched or pressed. Atoms in the order of the SMILES, hydrogens last

molecule                                 bond    relaxed length (Å)  length (Å)  force on H, away from its neighbour (eV/Å)  energy above the relaxed shape (eV)
COc1ccc(C(=O)/C=C\[C@H](O)[S@](C)=O)cc1  C4–H21  1.079               0.993       3.970                                       0.158

COc1ccc(C(=O)/C=C\[C@H](O)[S@](C)=O)cc1

atom  x (Å)   y (Å)   z (Å)   Fx (eV/Å)  Fy (eV/Å)  Fz (eV/Å)
C1    1.026   -5.372  -2.237  -0.005     0.000      0.015
O2    0.276   -4.262  -2.700  0.000      0.028      0.019
C3    0.254   -3.161  -1.916  -0.055     0.074      -0.028
C4    0.922   -3.047  -0.700  -2.113     2.830      -1.394
C5    0.816   -1.867  0.030   -0.056     0.068      -0.038
C6    0.063   -0.794  -0.440  0.003      0.013      0.013
C7    -0.062  0.489   0.292   0.009      -0.026     -0.003
O8    -0.514  1.482   -0.270  -0.017     0.024      -0.010
C9    0.347   0.551   1.710   0.007      -0.033     0.008
C10   0.467   1.708   2.379   0.019      0.005      0.026
C11   0.235   3.076   1.826   -0.020     0.003      0.022
O12   0.693   4.077   2.670   -0.006     0.000      0.003
S13   -1.621  3.349   1.669   -0.001     -0.004     -0.014
C14   -1.528  4.491   0.290   0.007      0.006      0.009
O15   -1.880  4.192   2.880   0.005      0.008      0.007
C16   -0.590  -0.921  -1.675  -0.002     0.015      0.021
C17   -0.504  -2.088  -2.402  0.003      -0.039     -0.022
H18   0.644   -5.733  -1.282  0.002      0.009      -0.002
H19   2.082   -5.117  -2.137  0.009      0.009      0.006
H20   0.910   -6.144  -2.990  0.004      0.000      0.003
H21   1.473   -3.792  -0.343  2.199      -2.988     1.412
H22   1.351   -1.793  0.965   0.004      -0.013     0.001
H23   0.543   -0.373  2.234   -0.003     0.017      -0.010
H24   0.755   1.691   3.424   -0.006     0.007      -0.023
H25   0.648   3.186   0.826   0.007      -0.001     -0.011
H26   -0.103  4.403   3.146   0.006      -0.001     0.001
H27   -0.816  5.275   0.540   0.000      -0.004     -0.005
H28   -2.523  4.909   0.164   -0.012     0.006      0.000
H29   -1.228  3.936   -0.595  0.005      -0.009     -0.005
H30   -1.167  -0.084  -2.041  0.008      -0.009     0.002
H31   -1.014  -2.203  -3.347  0.001      0.004      -0.006